## Calculated enthalpies of isomers (gas phase, 298.15 K)

### C13H13N (±1 kJ/mol)

isomer,enthalpy above the lowest of these (kJ/mol)
C#C/C=C\N[C@H](C=C)c1ccccc1,0.0
C#C/C=C/N[C@H](C=C)c1ccccc1,6.6

### C7H13NO2S (±0.9 kJ/mol)

isomer,enthalpy above the lowest of these (kJ/mol)
CS[C@H]1CCC[C@@H](ON=O)C1,0.0
CS[C@H]1CCC[C@H](ON=O)C1,0.1

### C14H18 (±1 kJ/mol)

isomer,enthalpy above the lowest of these (kJ/mol)
C=C(C)[C@H]1CC[C@@H]1Cc1ccccc1,0.0
C=C(C)[C@H]1CC[C@H]1Cc1ccccc1,5.0

### C14H18N4O4 (±4 kJ/mol)

isomer,enthalpy above the lowest of these (kJ/mol)
NC(=O)COC(=O)c1cc(C(=O)CC2CCNCC2)ncn1,0.0
CC(=O)[C@H]1Cc2nccnc2[C@@]1(CCO)NC(=O)C/C=N\O,160.9
CC(=O)c1cc(OCc2cc(C(N)N)no2)c(N)cc1CO,200.8
Cc1cnc(OC(=O)[C@]23NCOC[C@H]2CC[C@H]3/C=N\O)cn1,230.0
O=C(Oc1nnc2c(n1)CCCC2)[C@@]1(CO)C[C@@H](/C=N/O)C1,321.6
CC/C(CO)=C(/C#N)[C@H]1CCCC[C@@H]1OC(=O)c1nnon1,334.1

### C6H12O3S2 (±0.9 kJ/mol)

isomer,enthalpy above the lowest of these (kJ/mol)
CS[C@H]1CCO[C@@H]1S(C)(=O)=O,0.0
CS[C@H]1CCO[C@H]1S(C)(=O)=O,16.1

### C7H14FN (±1.7 kJ/mol)

isomer,enthalpy above the lowest of these (kJ/mol)
CC(C)(C)CC(=N)CF,0.0
CC(C)(C)C/N=C/CF,23.1